Computed isomers (gas phase, 298.15 K, ±0.2 kcal/mol)

C12H13ClO2:

isomer,enthalpy above the lowest of these (kcal/mol)
COC/C=C/[C@@H](C=O)c1ccc(Cl)cc1,0.0
COC/C=C\[C@@H](C=O)c1ccc(Cl)cc1,0.8

C18H27N3:

isomer,enthalpy above the lowest of these (kcal/mol)
c1ccc(CCC[C@@H]2CC[C@@H]3NCN[C@@H]4CNC[C@]234)cc1,0.0
c1ccc(CCC[C@@H]2CC[C@@H]3NCN[C@@H]4CNC[C@@]234)cc1,4.8
c1ccc(CCC[C@@H]2CC[C@@H]3NCN[C@H]4CNC[C@@]234)cc1,1.2
c1ccc(CCC[C@@H]2CC[C@@H]3NCN[C@H]4CNC[C@]234)cc1,28.1

C12H19N3:

isomer,enthalpy above the lowest of these (kcal/mol)
c1cnn(CN[C@@H]2CC[C@@H]3CC[C@H]3C2)c1,6.1
c1cnn(CN[C@@H]2CC[C@H]3CC[C@H]3C2)c1,0.0
c1cnn(CN[C@@H]2CC[C@@H]3CC[C@@H]3C2)c1,0.8
c1cnn(CN[C@@H]2CC[C@H]3CC[C@@H]3C2)c1,5.1